## Reaction enthalpies from bond strengths, computed (gas phase, 298.15 K, bond dissociation enthalpies in kcal/mol, ±0.5 kcal/mol)

NCOC(=O)CCO + hydrogen peroxide, OO → OCO + NCOC(=O)CO: ΔH -54.3 kcal/mol
  broken: C-C in NCOC(=O)CCO 85.5, O-O in hydrogen peroxide, OO 50.1
  formed: C-O in OCO 98.7, C-O in NCOC(=O)CO 91.2

NCOC(=O)CF + hydrogen peroxide, OO → NCO + O=C(CF)OO: ΔH 1.0 kcal/mol
  broken: C-O in NCOC(=O)CF 89.3, O-O in hydrogen peroxide, OO 50.1
  formed: C-O in NCO 92.4, O-O in O=C(CF)OO 46.0

O=C(CBr)OCCl + hydrogen, [H][H] → hydrogen chloride, Cl + COC(=O)CBr: ΔH -16.3 kcal/mol
  broken: Cl-C in O=C(CBr)OCCl 82.3, H-H in hydrogen, [H][H] 104.1
  formed: Cl-H in hydrogen chloride, Cl 103.0, C-H in COC(=O)CBr 99.7